Conformers, calculated (gas phase, atoms numbered as in the SMILES, hydrogens last, from a machine-learned potential, ±0.004 eV):

FC(F)(F)/C(=N\c1nncc2[nH]cnc12)c1nccs1

conformer	shape	relative energy (eV)
1	F1-C2-C5-N6 -6°; C5-N6-C7-N8 -82°; C2-C5-C16-N17 6°	0.000
2	F1-C2-C5-N6 -2°; C5-N6-C7-N8 106°; C2-C5-C16-N17 1°	0.002
3	F1-C2-C5-N6 122°; C5-N6-C7-N8 -110°; C2-C5-C16-N17 -4°	0.003

O=C[C@H](CCC(=O)O)c1ccc(Cl)cc1

conformer	shape	relative energy (eV)
1	O1-C2-C3-C4 7°; C2-C3-C4-C5 70°; C3-C4-C5-C6 69°; C4-C5-C6-O7 0°; C5-C6-O8-H22 -180°	0.000
2	O1-C2-C3-C4 12°; C2-C3-C4-C5 67°; C3-C4-C5-C6 65°; C4-C5-C6-O7 -82°; C5-C6-O8-H22 -178°	0.051
3	O1-C2-C3-C4 9°; C2-C3-C4-C5 68°; C3-C4-C5-C6 179°; C4-C5-C6-O7 4°; C5-C6-O8-H22 -179°	0.056
4	O1-C2-C3-C4 -1°; C2-C3-C4-C5 -73°; C3-C4-C5-C6 -83°; C4-C5-C6-O7 -26°; C5-C6-O8-H22 177°	0.061
5	O1-C2-C3-C4 4°; C2-C3-C4-C5 164°; C3-C4-C5-C6 66°; C4-C5-C6-O7 -126°; C5-C6-O8-H22 -179°	0.069

C#C[C@H]1Cc2ncncc2O1

conformer	shape	relative energy (eV)
1	differs in other angles	0.000
2	differs in other angles	0.008

C=CCCC(OC)(OC)c1cccs1

conformer	shape	relative energy (eV)
1	C1-C2-C3-C4 119°; C2-C3-C4-C5 -179°; C3-C4-C5-O6 178°; C4-C5-O6-C7 -179°; C4-C5-O8-C9 56°	0.000
2	C1-C2-C3-C4 -112°; C2-C3-C4-C5 -68°; C3-C4-C5-O6 -174°; C4-C5-O6-C7 -180°; C4-C5-O8-C9 58°	0.035
3	C1-C2-C3-C4 -120°; C2-C3-C4-C5 -180°; C3-C4-C5-O6 176°; C4-C5-O6-C7 55°; C4-C5-O8-C9 -173°	0.060
4	C1-C2-C3-C4 120°; C2-C3-C4-C5 -80°; C3-C4-C5-O6 62°; C4-C5-O6-C7 60°; C4-C5-O8-C9 179°	0.069
5	C1-C2-C3-C4 1°; C2-C3-C4-C5 177°; C3-C4-C5-O6 -62°; C4-C5-O6-C7 -173°; C4-C5-O8-C9 55°	0.070

C1C[C@H]2N[C@H]3CCS[C@@H]3[C@@H]2CN1

conformer	shape	relative energy (eV)
1	N4 on C3 equatorial; C9 on C10 equatorial	0.000
2	N4 on C3 equatorial; C9 on C10 equatorial	0.046
3	differs in other angles	0.161
4	differs in other angles	0.187

CC[C@H]1[C@H]2CCC[C@@H](C#Cc3ccc4nnccc4c3)[C@@H]12

conformer	shape	relative energy (eV)
1	C1-C2-C3-C4 -174°	0.000
2	C1-C2-C3-C4 85°	0.002
3	C1-C2-C3-C4 -173°	0.003
4	C1-C2-C3-C4 -175°	0.075
5	C1-C2-C3-C4 84°	0.084